## Computed isomers (isolated molecules, 298.15 K)

### C15H23N3O3S3 (±1.4 kJ/mol)

isomer                                                       ΔH relative to the lowest isomer listed (kJ/mol)
O=S(=O)(N[C@@H]1CC[C@@H](Cc2ncsn2)S1)[C@@]12CCCC[C@H]1CCO2   21.9
O=S(=O)(N[C@@H]1CC[C@@H](Cc2ncsn2)S1)[C@]12CCCC[C@@H]1CCO2   20.7
O=S(=O)(N[C@@H]1CC[C@@H](Cc2ncsn2)S1)[C@]12CCCC[C@H]1CCO2    4.3
O=S(=O)(N[C@@H]1CC[C@@H](Cc2ncsn2)S1)[C@@]12CCCC[C@@H]1CCO2  0.0

### C7H10BrNO (±1.9 kJ/mol)

isomer                  ΔH relative to the lowest isomer listed (kJ/mol)
CC#CCC(=O)N(C)CBr       133.0
CC(C)(C)c1cc(Br)on1     131.2
Cc1oc(Br)cc1N(C)C       122.4
CC#C[C@@H](Br)CNC(C)=O  100.8
C#CCCC[C@@H](Br)C(N)=O  100.6
CC(=O)[C@@H](Br)CCCC#N  11.2
C=CN1CC[C@@H](Br)CC1=O  0.5
CC(=O)C[C@@H](Br)CCC#N  0.0

### C5H10O (±1.2 kJ/mol)

isomer       ΔH relative to the lowest isomer listed (kJ/mol)
C=C(O)CCC    3.6
CC/C=C(/C)O  0.0

### C7H12O2S (±0.8 kJ/mol)

isomer                   ΔH relative to the lowest isomer listed (kJ/mol)
CS[C@@H]1CCCO[C@H]1C=O   4.5
CS[C@@H]1CCCO[C@@H]1C=O  0.0

### C11H13NO (±1 kJ/mol)

isomer                ΔH relative to the lowest isomer listed (kJ/mol)
OC/N=C\C=C/Cc1ccccc1  18.5
OC/N=C/C=C\Cc1ccccc1  7.9
OC/N=C\C=C\Cc1ccccc1  7.8
OC/N=C/C=C/Cc1ccccc1  0.0

### C3H6N2O (±0.7 kJ/mol)

isomer               ΔH relative to the lowest isomer listed (kJ/mol)
N[C@@H]1N[C@@H]1C=O  2.8
N[C@@H]1N[C@H]1C=O   0.0